Calculated geometry (gas phase, Å, at the energy minimum):

**C[C@H](c1nnc(C(N)=O)o1)[C@@H](NN)C(C)(C)CO, C10H19N5O3**

37
C[C@H](c1nnc(C(N)=O)o1)[C@@H](NN)C(C)(C)CO
H -0.7378 -3.9348 0.9128
H -0.9527 0.3596 -1.7644
H 4.8608 1.8894 -0.1324
H 0.3279 0.0907 2.1298
C -2.2611 1.3290 0.1933
H 0.0346 -3.5796 -0.4761
C -0.3847 -0.4598 -1.3276
C -0.3009 0.8458 1.6628
C -1.4999 0.2315 0.9378
O 2.7143 3.7366 -1.5400
H -1.2894 -1.7656 2.4033
N -0.4411 -1.9891 0.6919
C -2.4718 -0.3374 1.9885
H -3.3010 -0.8337 1.4662
O -1.8783 -1.2029 2.9294
H -2.6579 2.0497 0.9085
H 0.3102 1.4549 0.9965
H -2.8921 0.4965 2.5536
H 5.0616 3.5657 -0.5792
C 3.2489 2.7742 -1.0346
H -0.6628 1.5003 2.4566
C -1.1215 -0.9143 -0.0388
C -0.2767 -1.5732 -2.3747
H -2.0614 -1.3535 -0.3807
N 2.9987 0.3796 -0.3801
O 1.2700 1.3568 -1.3327
H 0.0515 -1.1607 -3.3278
H 0.5581 -1.8124 0.7193
C 2.5393 1.4701 -0.8935
C 0.9719 0.0706 -1.0301
H 0.4507 -2.3245 -2.0767
N 4.5048 2.7328 -0.5445
H -3.1017 0.9192 -0.3707
N 1.9657 -0.5505 -0.4769
N -0.7140 -3.2842 0.1393
H -1.2411 -2.0564 -2.5136
H -1.6208 1.8799 -0.4944

Rotational constants (GHz): 0.703, 0.255, 0.231

**C=C(C)CC(=N)CCO, C7H13NO**

22
C=C(C)CC(=N)CCO
H 3.6991 0.9038 0.5681
H 1.1236 -1.1287 1.8114
H 2.1348 -2.1712 0.8261
H -2.9389 1.5192 -0.7000
C 1.9542 -0.1751 0.0777
H 2.8825 -0.9449 1.8577
H 0.9408 0.2140 -1.7721
C 2.0341 -1.1547 1.2106
C 2.8586 0.7900 -0.1025
H -1.8895 -1.3451 -0.6087
H -1.6857 -0.2362 -1.9500
C -1.7899 -0.2854 -0.8616
N -0.5794 1.0674 0.7182
O -3.2824 0.3310 0.9597
C -3.0359 0.4650 -0.4233
H -2.5171 0.7392 1.3838
H 0.3579 1.3229 1.0295
H -3.9056 0.0608 -0.9384
C 0.7686 -0.3148 -0.8312
H 2.7821 1.4827 -0.9297
C -0.5209 0.2253 -0.2360
H 0.6090 -1.3652 -1.0894

Rotational constants (GHz): 3.622, 0.765, 0.742

**N#Cc1ccc([C@H](O)C(=O)CB(O)O)cc1, C10H10BNO4**

26
N#Cc1ccc([C@H](O)C(=O)CB(O)O)cc1
H 0.5917 3.4834 1.3374
H -3.4843 -3.0950 2.4840
O -0.0862 -2.6300 -0.8983
C 0.7230 2.7526 0.5531
C 1.2465 -0.9967 0.1670
C -1.2898 -1.3093 0.6780
H -1.6086 -3.7201 -0.2229
C 0.7208 3.1595 -0.7808
H 1.8526 -2.3223 -1.0591
H 1.4639 -1.0973 1.2376
C 1.0844 0.4732 -0.1544
H -1.0433 -0.6260 1.4880
O -2.9510 -2.3246 2.2751
H -1.9130 -0.7399 -0.0217
C 0.5333 4.5444 -1.1044
H 1.2541 0.1612 -2.2681
H 0.9223 1.0960 1.8932
O -2.2151 -3.7172 0.5279
C 1.0894 0.8881 -1.4853
B -2.1834 -2.5282 1.1736
O 2.2618 -1.5779 -0.5957
C -0.0735 -1.7237 -0.0824
N 0.3790 5.6619 -1.3662
H 0.9117 2.5524 -2.8315
C 0.9075 2.2247 -1.8024
C 0.9062 1.4108 0.8581

Rotational constants (GHz): 0.977, 0.251, 0.220

**C#Cc1cccc(CCCl)c1, C10H9Cl**

20
C#Cc1cccc(CCCl)c1
H 0.9123 0.0977 1.5421
H 1.7135 -1.3235 -2.1657
Cl 3.9940 -0.8165 -1.9504
C -0.6843 0.5221 -1.4119
C 0.1023 0.1789 0.8288
C 0.3782 0.4143 -0.5148
C -1.2148 0.0547 1.2803
C -1.9978 0.4004 -0.9724
H -3.2858 0.0730 0.7190
H 2.4431 0.9146 -0.2211
C 1.8014 0.4971 -0.9966
C -2.2684 0.1663 0.3684
H 2.2951 -1.5540 -0.5097
H -2.8124 0.4923 -1.6764
C 2.3068 -0.8869 -1.3671
H 1.8712 1.1477 -1.8679
C -1.4791 -0.1778 2.6673
H -0.4807 0.7112 -2.4582
H -1.8942 -0.5398 4.8680
C -1.7004 -0.3717 3.8380

Rotational constants (GHz): 1.976, 0.417, 0.356

**CSCOC(=O)/C=C/P(C)C, C7H13O2PS**

24
CSCOC(=O)/C=C/P(C)C
H 2.6600 2.6808 2.2401
H 1.0997 -3.4109 -4.1405
H 1.0383 -2.0419 -3.0174
O -0.4107 -1.8727 -0.6473
C 0.4509 -2.8167 -3.5022
H 2.4822 0.9418 2.0526
H -0.0742 3.6860 0.8661
C 2.0226 1.9020 1.8232
O -2.2847 -0.9031 0.1385
C -0.5975 0.9105 1.5809
P 0.3768 2.0149 2.6195
C -0.1364 -0.0805 0.8082
C -1.0805 -0.9631 0.0920
H 0.9165 -0.2830 0.6712
C -1.2545 -2.7703 -1.3856
H 1.9640 2.0261 0.7415
H -1.8895 -3.3282 -0.7008
H -0.3353 -2.3718 -4.1083
S -0.2509 -3.9357 -2.2780
H -1.8829 -2.1933 -2.0616
H -1.2659 3.7452 2.1814
H 0.3394 4.4284 2.4276
C -0.2102 3.6211 1.9454
H -1.6772 1.0143 1.6537

Rotational constants (GHz): 1.981, 0.266, 0.249

**CP(C)[C@]1(N)O[C@H]2C[C@H](N)[C@H]2CN1CO, C9H20N3O2P**

35
CP(C)[C@]1(N)O[C@H]2C[C@H](N)[C@H]2CN1CO
H 0.6834 1.8589 -0.8268
N 3.6188 0.2546 2.1523
H -2.6921 -0.4694 -2.3958
H 2.0835 -1.4793 -2.4689
H -3.0456 -0.2548 1.4891
N 0.5753 -0.2496 -0.9683
H -0.1982 -1.0138 -2.7288
H -3.5511 1.0782 -2.2229
H -4.2056 0.6758 0.5366
H 3.6418 1.1629 2.5986
H 0.3631 0.6733 -2.8647
H -3.7085 -0.9231 -0.0218
H -1.9564 -2.0883 -0.2221
C 0.1913 0.3946 1.7948
H -0.4203 -2.4973 -0.5745
H 2.2199 1.0004 -0.9765
C 1.3745 0.9680 0.9980
H -1.9100 1.0614 -2.8513
C 0.5640 -0.3051 -2.4163
O -0.3893 -0.7141 1.1132
O 1.8421 -0.6572 -2.9028
P -1.9915 0.8170 -0.4179
N -1.1463 -1.8126 -0.7605
H 4.2599 0.2856 1.3708
C 1.2381 0.9678 -0.5016
C 1.1964 -0.1654 2.8099
H 2.3131 -0.9886 1.1364
C -0.6741 -0.5501 -0.2787
H 1.3897 0.5593 3.6020
C -2.5825 0.5840 -2.1417
H 0.9704 -1.1377 3.2398
C -3.3654 -0.0151 0.4763
H -0.5826 1.0796 2.1425
H 1.6141 1.9693 1.3626
C 2.2803 -0.0692 1.7189

Rotational constants (GHz): 0.766, 0.447, 0.336